Calculated electron affinities of radicals (gas phase, 298.15 K, ±0.4 kcal/mol)

| radical | anion | electron affinity (kcal/mol) |
| --- | --- | --- |
| CC(C)C1CCC[N]C1 | CC(C)C1CCC[N-]C1 | 18.5 |
| [NH]c1csc(Cl)n1 | [NH-]c1csc(Cl)n1 | 41.5 |
| CC(=O)C=C([O])Br | CC(=O)C=C([O-])Br | 83.6 |